Conformers (calculated, gas phase, atoms numbered as in the SMILES, hydrogens last, from a machine-learned potential, ±0.1 kcal/mol)

COC(=O)[C@@H]1O[C@@H]2CCC[C@@]2(O)[C@@H]1NC(=O)c1ccccc1:

conformer,shape,ΔE (kcal/mol)
1,C1-O2-C3-O4 3°; O2-C3-C5-O6 -143°; C10-C11-O12-H34 -162°; C11-C13-N14-C15 162°; C13-N14-C15-O16 -4°; hydrogen bond O12-H···O4 2.02 Å,0.00
2,C1-O2-C3-O4 -1°; O2-C3-C5-O6 42°; C10-C11-O12-H34 -158°; C11-C13-N14-C15 164°; C13-N14-C15-O16 -4°,2.87
3,C1-O2-C3-O4 -1°; O2-C3-C5-O6 41°; C10-C11-O12-H34 -158°; C11-C13-N14-C15 150°; C13-N14-C15-O16 2°,3.01

COC(=O)[C@@H]1O[C@@H]2CCC[C@]2(O)[C@H]1NC(=O)c1ccccc1:

conformer,shape,ΔE (kcal/mol)
1,C1-O2-C3-O4 -1°; O2-C3-C5-O6 -44°; C10-C11-O12-H34 -171°; C11-C13-N14-C15 69°; C13-N14-C15-O16 -17°; hydrogen bond O12-H···O16 1.82 Å,0.00
2,C1-O2-C3-O4 1°; O2-C3-C5-O6 0°; C10-C11-O12-H34 -61°; C11-C13-N14-C15 -49°; C13-N14-C15-O16 9°; hydrogen bond O12-H···O16 1.98 Å; hydrogen bond N14-H···O4 2.20 Å,0.16
3,C1-O2-C3-O4 0°; O2-C3-C5-O6 15°; C10-C11-O12-H34 -81°; C11-C13-N14-C15 -93°; C13-N14-C15-O16 12°,0.88
4,C1-O2-C3-O4 0°; O2-C3-C5-O6 -167°; C10-C11-O12-H34 -46°; C11-C13-N14-C15 -170°; C13-N14-C15-O16 -5°; hydrogen bond N14-H···O12 2.12 Å,2.99
5,C1-O2-C3-O4 9°; O2-C3-C5-O6 -136°; C10-C11-O12-H34 157°; C11-C13-N14-C15 -157°; C13-N14-C15-O16 -1°,3.06

COC(=O)[C@@H]1O[C@@H]2SCC[C@@H](C(=O)N[C@@]34CCC[C@H]3CC4)[C@H]21:

conformer,shape,ΔE (kcal/mol)
1,C1-O2-C3-O4 0°; O2-C3-C5-O6 2°; C10-C11-C12-O13 22°; C11-C12-N14-C15 -175°; C12-N14-C15-C16 81°; O6 on C7 equatorial; C12 on C11 axial; C5 on C22 equatorial,0.00
2,C1-O2-C3-O4 0°; O2-C3-C5-O6 1°; C10-C11-C12-O13 13°; C11-C12-N14-C15 -179°; C12-N14-C15-C16 78°; O6 on C7 equatorial; C12 on C11 axial; C5 on C22 equatorial,0.07
3,C1-O2-C3-O4 0°; O2-C3-C5-O6 -18°; C10-C11-C12-O13 20°; C11-C12-N14-C15 -176°; C12-N14-C15-C16 80°,1.09
4,C1-O2-C3-O4 -1°; O2-C3-C5-O6 171°; C10-C11-C12-O13 23°; C11-C12-N14-C15 -175°; C12-N14-C15-C16 80°,2.43